## Tautomeric equilibria, computed (isolated molecules, 298.15 K, ±0.3 to 0.7 kcal/mol)

| tautomer A | tautomer B | ΔH (A to B) (kcal/mol) | ΔG (A to B) (kcal/mol) |
| --- | --- | --- | --- |
| O=C(O)CCc1cccc([N+](=O)[O-])c1 | O=[N+]([O-])c1cccc(CC=C(O)O)c1 | 25.7 | 25.1 |
| COC1CCC1=O | COC1=C(O)CC1 | 11.9 | 10.8 |
| COC1CCC1=O | COC1CC=C1O | 13.5 | 13.6 |
| O=C1CC(c2ccc([N+](=O)[O-])cc2)C(=O)O1 | O=C1OC(O)=CC1c1ccc([N+](=O)[O-])cc1 | 19.3 | 19.2 |
| O=C1CC(c2ccc([N+](=O)[O-])cc2)C(=O)O1 | O=C1CC(c2ccc([N+](=O)[O-])cc2)=C(O)O1 | 13.4 | 13.5 |
| O=C1CC(c2ccc([N+](=O)[O-])cc2)C(=O)O1 | O=[N+]([O-])c1ccc(-c2cc(O)oc2O)cc1 | 29.5 | 28.8 |
| C=CC=CNCC=C | C=CCC=NCC=C | 2.0 | 1.5 |
| C=CC(CF)OC(C)=O | C=CC(CF)OC(=C)O | 26.8 | 27.5 |
| CC(CCC(N)=O)Cc1ccccc1 | CC(CCC(=N)O)Cc1ccccc1 | 12.8 | 12.3 |
| CC(CCC(N)=O)Cc1ccccc1 | CC(CC=C(N)O)Cc1ccccc1 | 22.9 | 22.4 |